Proton affinities, calculated (gas phase, 298.15 K, ±0.5 kcal/mol)

N=C(CC(F)(F)F)OCCF

| ion formed | atom | proton affinity (kcal/mol) |
| --- | --- | --- |
| [NH2+]=C(CC(F)(F)F)OCCF | N | 218.1 |
| N=C(CC(F)(F)F)[OH+]CCF | O | 179.6 |

N=C(CC(F)F)OCC1CO1

| ion formed | atom | proton affinity (kcal/mol) |
| --- | --- | --- |
| [NH2+]=C(CC(F)F)OCC1CO1 | N | 227.9 |
| N=C(CC(F)F)[OH+]CC1CO1 | O | 188.4 |

N=C(CC(F)F)OCOC(F)(F)F

| ion formed | atom | proton affinity (kcal/mol) |
| --- | --- | --- |
| [NH2+]=C(CC(F)F)OCOC(F)(F)F | N | 213.7 |
| N=C(CC(F)F)[OH+]COC(F)(F)F | O | 171.5 |

N=C(CC(N)=O)OCCl

| ion formed | atom | proton affinity (kcal/mol) |
| --- | --- | --- |
| NC(=O)CC(=[NH2+])OCCl | N | 226.1 |